Calculated reaction enthalpies from bond strengths (isolated molecules, 298.15 K, bond dissociation enthalpies in kcal/mol, ±0.5 kcal/mol)

CC(=O)c1ncccc1C=O + CCl → C + O=Cc1cccnc1C(=O)CCl; broken H-C in CC(=O)c1ncccc1C=O 95.6, C-Cl in CCl 83.6; formed H-C in C 104.7, C-Cl in O=Cc1cccnc1C(=O)CCl 74.7; ΔH 179.2 - 179.4 = -0.2 kcal/mol

COC1CCN([N+](=O)[O-])C1 + N → COC1CCN(N)C1 + O=[NH+][O-]; broken N-N in COC1CCN([N+](=O)[O-])C1 48.1, N-H in N 107.2; formed N-N in COC1CCN(N)C1 61.3, N-H in O=[NH+][O-] 70.4; ΔH 155.3 - 131.7 = 23.6 kcal/mol